Computed positions (Å) and forces (kJ/mol/Å, ±0.9), distorted molecules. Atoms in the order of the SMILES, hydrogens last

N#CCC(=O)/C=C(/O)c1ccncc1:

Energy above the relaxed shape: 33.2 kJ/mol

N1: at (3.253, 3.372, -1.115); force (18.1, 92.0, -85.0)
C2: at (3.129, 2.591, -0.286); force (-35.5, -104.1, 70.4)
C3: at (2.913, 1.542, 0.712); force (-67.5, 156.8, 68.7)
C4: at (1.625, 0.721, 0.508); force (71.1, 64.8, 2.5)
O5: at (1.703, -0.462, 0.715); force (-22.5, -87.6, 6.0)
C6: at (0.433, 1.476, 0.162); force (-84.0, 3.8, -40.3)
C7: at (-0.775, 0.887, -0.097); force (56.1, 295.4, 51.9)
O8: at (-1.831, 1.736, -0.284); force (223.8, 105.4, 67.7)
C9: at (-1.116, -0.487, -0.137); force (38.6, -227.3, -78.6)
C10: at (-0.479, -1.355, -1.029); force (-143.1, -179.5, 60.4)
C11: at (-0.919, -2.715, -1.096); force (-70.9, 201.2, 145.5)
N12: at (-1.921, -3.209, -0.315); force (121.3, 34.2, -104.6)
C13: at (-2.476, -2.343, 0.520); force (-68.2, -72.1, 64.6)
C14: at (-2.123, -1.017, 0.640); force (-67.8, 82.0, 83.4)
H15: at (3.775, 0.911, 0.727); force (31.0, -51.9, 24.0)
H16: at (2.789, 2.087, 1.694); force (28.4, -70.7, -75.4)
H17: at (0.504, 2.575, 0.106); force (-12.7, -70.0, 0.8)
H18: at (-2.567, 1.250, -0.548); force (-186.5, -124.2, -67.1)
H19: at (0.296, -1.002, -1.644); force (84.2, 25.5, -67.3)
H20: at (-0.449, -3.383, -1.756); force (42.9, -78.0, -72.3)
H21: at (-3.250, -2.768, 1.172); force (25.7, 31.0, -28.0)
H22: at (-2.636, -0.388, 1.375); force (17.3, -26.7, -27.2)

C=CCCC(=O)C=C:

Energy above the relaxed shape: 30.7 kJ/mol

C1: at (-2.414, 1.521, -1.282); force (-201.7, 57.2, -234.6)
C2: at (-1.730, 1.127, -0.256); force (166.5, -29.4, 138.8)
C3: at (-0.279, 1.485, -0.060); force (-50.0, 58.5, 92.1)
C4: at (0.619, 0.282, -0.094); force (167.7, -37.2, -74.5)
C5: at (0.458, -0.634, 1.088); force (74.2, -80.5, 7.5)
O6: at (-0.208, -0.336, 2.050); force (-57.3, 36.1, 46.0)
C7: at (1.194, -1.940, 1.139); force (188.7, 62.0, -419.6)
C8: at (2.045, -2.371, 0.120); force (-140.3, 108.0, 144.1)
H9: at (-3.472, 1.228, -1.417); force (70.7, 21.9, 13.0)
H10: at (-1.993, 2.133, -2.091); force (-7.8, -21.6, 44.5)
H11: at (-2.178, 0.514, 0.498); force (-18.7, -24.2, 32.1)
H12: at (-0.001, 2.197, -0.828); force (16.8, 8.0, -11.6)
H13: at (-0.166, 1.986, 0.932); force (-3.8, -30.0, -67.7)
H14: at (0.485, -0.299, -1.019); force (-21.1, 10.9, 20.9)
H15: at (1.724, 0.561, -0.157); force (-122.9, -12.4, 30.0)
H16: at (1.030, -2.529, 1.964); force (-34.5, -110.1, 181.2)
H17: at (2.598, -3.305, 0.182); force (-22.2, 19.2, 5.2)
H18: at (2.196, -1.755, -0.779); force (-4.7, -36.5, 52.4)

O[C@@H](C1CC1)[C@H](O)COC(F)(F)F:

Energy above the relaxed shape: 49.8 kJ/mol

O1: at (-1.361, 1.767, 0.211); force (31.4, -16.6, -24.0)
C2: at (-0.790, 0.836, -0.694); force (-75.9, -36.3, -144.8)
C3: at (0.574, 1.304, -1.121); force (-10.9, -12.8, 260.6)
C4: at (0.716, 2.176, -2.291); force (24.6, 366.6, -25.3)
C5: at (1.180, 0.820, -2.359); force (-27.6, -292.4, -224.9)
C6: at (-0.800, -0.588, -0.108); force (-34.1, 119.2, 34.2)
O7: at (-2.169, -0.850, 0.221); force (57.4, 45.9, -21.5)
C8: at (0.102, -0.676, 1.102); force (-111.6, 98.9, 119.3)
O9: at (-0.123, -1.956, 1.647); force (22.3, -112.8, 101.6)
C10: at (0.501, -2.202, 2.860); force (-124.7, -243.4, -330.4)
F11: at (0.231, -3.506, 3.126); force (16.0, 104.7, 24.6)
F12: at (0.058, -1.456, 3.793); force (-34.1, 105.0, 164.7)
F13: at (1.789, -2.086, 2.710); force (125.6, 35.0, 52.5)
H14: at (-2.210, 1.404, 0.479); force (-0.6, -7.5, 0.2)
H15: at (-1.404, 0.778, -1.656); force (40.5, 5.7, 106.2)
H16: at (1.232, 1.474, -0.254); force (-16.7, 5.0, -57.8)
H17: at (-0.200, 2.516, -2.772); force (23.3, -35.4, -5.6)
H18: at (1.484, 2.986, -2.247); force (-74.8, -77.1, 4.4)
H19: at (2.232, 0.611, -2.434); force (12.0, 4.3, 18.2)
H20: at (0.567, 0.145, -3.018); force (66.2, 52.5, 86.4)
H21: at (-0.464, -1.275, -0.856); force (24.7, -49.0, -52.9)
H22: at (-2.184, -1.662, 0.717); force (-5.8, -43.7, 29.7)
H23: at (1.145, -0.538, 0.866); force (29.1, 7.5, -21.6)
H24: at (-0.234, 0.055, 1.888); force (43.6, -23.3, -93.8)

CSC=C=CCSC:

Energy above the relaxed shape: 415.4 kJ/mol

C1: at (-2.162, -1.084, -1.767); force (158.5, 796.4, -102.6)
S2: at (-3.405, -0.077, -0.926); force (-121.5, -78.7, -15.6)
C3: at (-2.510, 1.064, 0.046); force (-1017.9, -6.3, 180.2)
C4: at (-1.325, 1.195, 0.110); force (467.5, 90.6, -42.3)
C5: at (-0.120, 1.414, -0.054); force (853.1, 182.8, 33.3)
C6: at (0.917, 0.671, 0.979); force (301.5, 371.3, -923.3)
S7: at (1.846, -0.596, -0.280); force (-84.3, 119.3, 265.6)
C8: at (2.910, -1.152, 1.064); force (350.0, 44.2, -7.6)
H9: at (-2.470, -1.682, -2.503); force (-141.2, -241.7, -215.8)
H10: at (-1.436, -0.102, -2.429); force (-198.1, -267.2, 132.6)
H11: at (-1.400, -1.282, -1.151); force (234.8, -185.8, 233.6)
H12: at (-3.141, 1.691, 0.841); force (79.1, -142.2, -202.1)
H13: at (0.463, 2.227, -0.832); force (-199.0, -233.9, 212.7)
H14: at (0.460, 0.213, 1.665); force (-334.4, -366.4, 507.5)
H15: at (1.728, 1.328, 1.285); force (-23.1, -3.2, 10.5)
H16: at (3.639, -1.894, 0.652); force (-69.9, 35.8, 11.8)
H17: at (3.669, -0.347, 1.492); force (-178.4, -106.5, -94.3)
H18: at (2.469, -1.628, 1.919); force (-76.8, -8.4, 15.9)